Calculated bond lengths and angles (isolated molecules, atoms numbered as in the SMILES, hydrogens last)

COCCC(=O)/C=C/O:

bond: length (Å)
C1-O2: 1.408
O2-C3: 1.412
C3-C4: 1.511
C4-C5: 1.514
C5=O6: 1.219
C5-C7: 1.468
C7=C8: 1.339
C8-O9: 1.347

angle: value (degrees)
C1-O2-C3: 111.2
O2-C3-C4: 107.4
C3-C4-C5: 112.0
C4-C5-O6: 120.8
C4-C5-C7: 119.1
O6-C5-C7: 120.0
C5-C7-C8: 123.4
C7-C8-O9: 125.9

COCCC(=O)/C=C\O:

bond: length (Å)
C1-O2: 1.409
O2-C3: 1.410
C3-C4: 1.512
C4-C5: 1.512
C5=O6: 1.239
C5-C7: 1.444
C7=C8: 1.357
C8-O9: 1.320

angle: value (degrees)
C1-O2-C3: 111.6
O2-C3-C4: 107.4
C3-C4-C5: 110.9
C4-C5-O6: 119.1
C4-C5-C7: 119.4
O6-C5-C7: 121.5
C5-C7-C8: 120.0
C7-C8-O9: 124.4

COCCC(=O)/C=C\[N+](=O)[O-]:

bond: length (Å)
C1-O2: 1.411
O2-C3: 1.413
C3-C4: 1.516
C4-C5: 1.510
C5=O6: 1.208
C5-C7: 1.503
C7=C8: 1.327
C8-N9: 1.452
N9=O10: 1.222
N9-O11: 1.225

angle: value (degrees)
C1-O2-C3: 111.6
O2-C3-C4: 107.4
C3-C4-C5: 108.3
C4-C5-O6: 122.3
C4-C5-C7: 118.4
O6-C5-C7: 118.8
C5-C7-C8: 127.2
C7-C8-N9: 121.4
C8-N9-O10: 116.4
C8-N9-O11: 118.3
O10-N9-O11: 125.3

COCCC(=O)/C=C/c1ccc(C(F)(F)F)cc1:

bond: length (Å)
C1-O2: 1.409
O2-C3: 1.411
C3-C4: 1.510
C4-C5: 1.511
C5=O6: 1.218
C5-C7: 1.478
C7=C8: 1.342
C8-C9: 1.465
C9:C10: 1.398
C10:C11: 1.387
C11:C12: 1.390
C12-C13: 1.500
C13-F14: 1.336
C13-F15: 1.341
C13-F16: 1.338
C12:C17: 1.392
C17:C18: 1.386
C18:C9: 1.399

angle: value (degrees)
C1-O2-C3: 111.3
O2-C3-C4: 107.3
C3-C4-C5: 112.2
C4-C5-O6: 121.3
C4-C5-C7: 119.3
O6-C5-C7: 119.4
C5-C7-C8: 124.0
C7-C8-C9: 126.3
C8-C9-C10: 118.5
C8-C9-C18: 122.9
C10-C9-C18: 118.6
C9-C10-C11: 121.1
C10-C11-C12: 119.5
C11-C12-C13: 119.2